**Calculated dissociation curves (gas phase, molecules kept rigid in the shapes that they have in contact, zero with the same shapes far apart, ±0.4 kJ/mol)**

NCC1=CC1 and C, N···C:

distance (Å): interaction energy (kJ/mol)
3.17: -2
3.37: -6
3.57: -7
3.77: -6
3.97: -5
4.27: -4
4.57: -3
5.07: -2
5.57: -1
6.57: 0
7.57: 0
9.57: 0

O=C/C=C/CF and Cl, O···Cl:

2.74: -10
2.94: -25
3.14: -28
3.34: -26
3.54: -23
3.84: -17
4.14: -12
4.64: -7
5.14: -4
6.14: -2
7.14: -1
9.14: 0

C[C@@H](N)P(C)C and CSC, P···S:

3.33: -12
3.53: -17
3.73: -19
3.93: -18
4.13: -16
4.43: -13
4.73: -10
5.23: -6
5.73: -4
6.73: -2
7.73: -1
9.73: 0